**Calculated proton affinities (isolated molecules, 298.15 K, machine-learned potential, ±0.5 kcal/mol)**

C#Cc1c[nH]cn1

ion formed: atom | proton affinity (kcal/mol)
C#Cc1c[nH]c[nH+]1: N | 224.1

Nc1ncc(C2CC2)cn1

Nc1ncc(C2CC2)c[nH+]1: N | 223.6
[NH3+]c1ncc(C2CC2)cn1: N | 208.9

O=C(O)c1ccc2cc(F)oc2c1

OC(=[OH+])c1ccc2cc(F)oc2c1: O | 199.8

O=C1CC([N+](=O)[O-])CN1C1CC1

O=[N+]([O-])C1CC(=[OH+])N(C2CC2)C1: O | 211.7

NCC1CCCC(CN)N1

NCC1CCCC(CN)[NH2+]1: N | 243.8
NCC1CCCC(C[NH3+])N1: N | 233.0

C1=CN(c2ccncc2)C=CN1

C1=CN(c2cc[nH+]cc2)C=CN1: N | 243.8
C1=C[NH+](c2ccncc2)C=CN1: N | 214.6
C1=CN(c2ccncc2)C=C[NH2+]1: N | 212.8

O=c1cc(CCO)oc2ccccc12

O=c1cc(CC[OH2+])oc2ccccc12: O | 191.7

C=Cc1ccccc1N(C)CSC1CCC2CCCCCC2CC1

C=Cc1ccccc1[NH+](C)CSC1CCC2CCCCCC2CC1: N | 226.8

CSc1cc([N+](=O)[O-])c(N)[nH]1

CSc1cc([N+](=O)[O-])c([NH3+])[nH]1: N | 199.9
C[SH+]c1cc([N+](=O)[O-])c(N)[nH]1: S | 193.1

CC(C)CC=CN

CC(C)CC=C[NH3+]: N | 212.6

Oc1cccnc1Cc1ccccc1

Oc1ccc[nH+]c1Cc1ccccc1: N | 231.2
[OH2+]c1cccnc1Cc1ccccc1: O | 185.9

N#CCC=S

[NH+]#CCC=S: N | 183.1
N#CCC=[SH+]: S | 178.4